Geometry, calculated (gas phase, Å, at the energy minimum):

31
C8H17N3O3
H -1.43 -0.75 -1.94
H 2.03 -1.53 0.23
C -0.13 0.27 0.23
H -0.72 -0.63 3.34
N -0.65 -0.83 -2.59
N -1.38 1.31 3.17
H -1.04 -1.23 -4.40
N -1.21 -0.72 0.26
H 2.76 0.97 -1.51
H 0.84 1.28 1.94
H 1.61 2.07 -0.73
H 0.83 -2.17 -0.91
H -0.12 1.20 -2.32
C 0.38 0.33 1.68
C -0.87 0.07 2.52
H 1.13 0.14 -2.99
H 1.10 -0.47 1.86
H 2.56 0.94 0.24
C 0.32 0.20 -2.25
O -1.21 -0.45 -3.86
C -1.93 -0.43 1.49
C 1.55 -1.38 -0.74
C 0.93 0.01 -0.85
H 2.32 -1.50 -1.50
C 2.03 1.06 -0.70
O -1.83 1.21 4.30
O -1.36 2.34 2.52
H -0.59 1.24 0.00
H -0.80 -1.64 0.32
H -2.47 -1.30 1.85
H -2.64 0.37 1.31
SMILES: CC(C)(CNO)[C@@H]1C[C@@H]([N+](=O)[O-])CN1

19
C5H7F3O4
C -1.78 -0.62 1.32
C 0.34 -0.87 -1.86
H -1.04 -0.22 -3.07
F -1.90 0.44 2.11
C 1.10 -0.26 -0.70
H 1.75 -1.00 -0.25
O 1.17 0.60 2.53
O 1.32 2.22 0.98
O -0.52 -0.85 0.94
O -0.42 0.17 -2.46
H -0.31 -1.67 -1.50
C 0.92 1.02 1.44
F -2.22 -1.69 1.96
H -0.57 0.95 -0.10
F -2.59 -0.41 0.27
H 1.71 0.57 -1.07
C 0.15 0.28 0.36
H 1.82 2.63 1.69
H 1.05 -1.29 -2.58
SMILES: O=C(O)[C@@H](CCO)OC(F)(F)F

25
C12H8N4O
H -2.38 -2.50 -0.48
O 3.87 1.15 2.33
H -3.07 -1.65 -2.71
C -2.73 -0.96 -1.95
C 1.11 -0.47 -0.06
C -2.28 1.29 -1.23
H -1.54 1.49 0.78
C 2.29 0.02 -0.60
C -1.88 -0.56 0.27
C -0.34 -0.94 1.99
C 3.18 0.57 0.31
H -2.27 2.35 -1.42
H -0.16 -1.27 3.01
C -2.35 -1.45 -0.71
H 0.37 -0.92 -0.69
N 1.76 0.12 2.21
C -1.87 0.81 0.01
H -3.01 0.78 -3.18
N 4.43 1.15 0.18
C 2.86 0.59 1.66
C -2.70 0.40 -2.22
N 4.85 1.49 1.31
H 2.50 -0.04 -1.66
N -1.52 -1.06 1.53
C 0.88 -0.39 1.33
SMILES: C(=N/c1ccccc1)/c1ccc2nnoc2n1

22
C5H10N4O3
O 0.63 2.61 2.87
N -0.81 1.09 2.06
O -1.15 -1.87 0.23
H -0.89 -0.93 2.46
C 0.46 -1.14 -3.37
H 0.58 -2.20 -3.16
N -1.01 -0.06 -1.77
O 1.20 -0.18 -1.30
H 2.53 1.08 2.21
C -1.16 -0.69 0.48
H -0.39 -1.00 -4.03
C 0.28 -0.43 -2.05
H -1.01 1.23 -0.22
N -1.32 0.31 -0.47
H 1.53 -0.34 2.57
H -1.76 -0.54 -2.25
H -1.55 1.63 2.50
H 1.54 0.31 0.94
H 1.36 -0.77 -3.85
C 0.48 1.52 2.36
N -1.12 -0.22 1.78
C 1.59 0.58 1.99
SMILES: CC(=O)NNC(=O)NNC(C)=O

18
C7H8N2O
C 0.37 0.61 -2.19
C 0.08 -0.27 -0.24
N 0.35 -1.28 -0.99
C -1.62 0.29 1.47
N 1.12 -2.13 -4.35
H -2.38 -0.30 0.96
H 0.42 1.40 -2.91
C 0.86 -1.51 -3.40
C 0.54 -0.73 -2.26
H -1.71 1.33 1.13
H 1.84 0.18 1.79
H -1.84 0.27 2.54
C 0.83 0.58 1.96
O 0.07 0.92 -0.91
C -0.22 -0.24 1.21
H 0.81 1.62 1.63
H 0.63 0.55 3.03
H -0.16 -1.28 1.53
SMILES: CC(C)c1nc(C#N)co1

12
C4H5FOS
H 0.63 -1.88 -1.58
C -0.00 -1.24 -0.96
H 0.32 1.51 -0.63
H 1.11 1.45 0.95
H -0.72 -1.84 -0.40
H -1.34 2.02 1.15
C -0.97 1.00 0.95
F -0.72 -0.39 -1.79
S 2.09 -1.16 0.75
O -1.62 0.03 1.25
C 0.39 0.94 0.30
C 0.84 -0.46 0.02
SMILES: O=CCC(=S)CF